**Computed enthalpies of isomers (isolated molecules, 298.15 K, ±0.2 kcal/mol)**

C8H13BO4

| isomer | enthalpy above the lowest of these (kcal/mol) |
| --- | --- |
| C=C[C@H](C[C@@H](C=C)C(=O)O)B(O)O | 1.0 |
| C=C[C@@H](C[C@@H](C=C)B(O)O)C(=O)O | 0.0 |

C12H13NO

| isomer | enthalpy above the lowest of these (kcal/mol) |
| --- | --- |
| COC/C(C)=C/c1ccc(C#N)cc1 | 0.2 |
| COC/C(C)=C\c1ccc(C#N)cc1 | 0.0 |